**Geometry (calculated, gas phase, Å, at the energy minimum)**

31
C12H15NO3
C -0.634 -0.217 1.334
H -1.694 0.106 -2.326
H 3.750 2.504 -0.974
C 0.887 2.466 -0.162
H 1.906 1.904 1.620
C 0.616 0.293 1.017
C -1.386 1.805 -1.081
H -1.939 -1.914 1.367
H 2.552 -0.197 0.226
H 0.178 2.223 1.820
H -0.942 3.558 0.026
H -0.047 0.250 -1.666
C -0.431 2.934 -0.706
C -0.894 0.798 -2.083
N 1.902 2.694 -0.906
C 1.276 -1.912 0.265
C 1.573 -0.579 0.482
C 0.006 -2.407 0.574
C 0.925 1.764 1.172
O -0.193 -3.726 0.310
O -2.499 1.758 -0.605
H -1.449 -5.288 0.288
O 3.096 2.210 -0.336
C -1.480 -4.245 0.581
H -0.235 3.520 -1.606
H 2.009 -2.590 -0.148
H -0.541 1.303 -2.982
H -2.244 -3.725 0.001
H -1.720 -4.172 1.644
C -0.952 -1.559 1.117
H -1.394 0.439 1.738
SMILES: COc1ccc(C/C(CC(C)=O)=N\O)cc1

23
C11H11N
C -0.589 0.171 -0.796
H 1.890 0.165 -2.285
C -1.968 1.363 2.523
C 1.674 -0.636 -1.574
C -1.356 1.647 3.820
H 1.112 -0.976 -4.248
C 0.743 -0.126 -0.499
H 0.485 -2.709 -4.115
H -2.764 0.633 2.683
H -2.472 0.881 -0.066
C 1.113 -1.812 -2.315
C -0.989 0.850 1.489
C -1.442 0.654 0.184
H 2.622 -0.914 -1.109
C 0.333 0.555 1.792
H 0.873 -2.685 -1.718
H 2.216 -0.156 1.056
H -2.444 2.278 2.168
N -0.860 1.864 4.840
C 0.889 -1.834 -3.628
H 0.704 0.701 2.798
H -0.957 0.016 -1.802
C 1.188 0.070 0.804
SMILES: C=CCc1ccc(CC#N)cc1

19
C8H7N3S
C -2.248 0.992 0.369
C 0.860 0.477 2.253
C 1.316 -0.300 0.049
S -3.338 -0.464 0.320
N -0.471 -0.139 -1.563
C 0.005 0.050 -0.303
C 2.111 -0.852 -0.984
H 3.136 -1.145 -0.783
N -0.412 0.833 1.924
H 2.748 -0.349 1.683
H 0.010 -0.814 -3.432
C 0.370 -0.659 -2.424
H -2.311 1.503 -0.587
C -0.837 0.624 0.699
H -2.852 -0.943 -0.830
C 1.747 -0.082 1.375
H 1.140 0.669 3.279
N 1.660 -1.031 -2.202
H -2.634 1.630 1.159
SMILES: SCc1nccc2cncnc12

18
C5H11NO
O 0.847 0.969 0.608
H 1.076 -1.887 2.900
H -0.729 2.306 -1.971
H 0.345 0.017 -1.949
C 0.820 -1.370 0.834
H 2.566 -1.882 1.972
H -2.162 0.408 -1.962
H 0.515 -2.318 0.412
C 1.611 -1.370 2.103
C 0.475 -0.267 0.162
C -1.523 0.625 -1.102
H -2.105 0.435 -0.201
H -0.617 -1.316 -1.322
N -1.084 2.029 -1.065
H 1.813 -0.353 2.428
H -1.857 2.644 -0.850
H 0.312 1.625 0.125
C -0.303 -0.292 -1.122
SMILES: C/C=C(\O)CCN

21
C8H9FO3
H -2.283 1.990 -0.137
C -2.224 0.922 -0.338
O -0.667 1.019 -2.071
C 1.057 -0.980 -0.798
C 0.163 -0.168 -0.208
C 2.152 -2.084 -2.661
H 2.832 -2.578 -1.979
H -2.972 0.636 -1.074
H 2.269 -2.286 -3.715
O 0.153 -0.178 1.181
C 1.207 -1.246 -2.213
H 1.719 -1.519 -0.128
H 0.062 1.808 3.760
C -0.861 0.628 -0.941
C 0.000 1.023 1.795
H 0.548 -0.742 -2.903
F -2.479 0.234 0.834
H 0.601 0.107 3.628
H -1.111 0.501 3.501
C -0.105 0.853 3.275
O -0.063 2.059 1.190
SMILES: C=C/C=C(/OC(C)=O)C(=O)CF

22
C7H13NO
H 0.415 3.423 -0.614
H -2.062 -2.298 0.673
H 1.851 -0.702 -0.030
N 0.951 -1.488 -1.760
H 1.418 -1.967 1.844
H 1.102 1.589 0.965
H -0.272 -2.619 2.222
H -0.560 1.064 1.084
C 0.162 1.532 0.412
H -1.584 -2.020 -1.010
C 0.850 -0.749 -0.462
C -0.084 -1.516 0.435
H -0.577 0.582 -1.379
O 2.087 -1.620 -2.142
C -1.516 -1.634 0.007
C 0.357 0.655 -0.817
C -0.306 2.931 0.040
H -0.434 3.553 0.925
H -1.260 2.895 -0.486
C 0.379 -2.064 1.560
H -2.009 -0.660 0.017
H 1.091 1.113 -1.484
SMILES: C=C(C)[C@H](CCC)N=O